Computed deprotonation enthalpies of CCCNS(=O)(=O)C[N+](=O)[O-] (gas phase, 298.15 K, ±0.02 eV)

| ion formed | atom | deprotonation enthalpy (eV) |
| --- | --- | --- |
| CCCNS(=O)(=O)[CH-][N+](=O)[O-] | C | 14.252 |
| CCC[N-]S(=O)(=O)C[N+](=O)[O-] | N | 14.457 |